Computed enthalpies of homolysis (gas phase, 298.15 K, some bonds left out, ±0.5 kcal/mol):

**CP(C)C1C=COC1**

| bond | radicals formed | enthalpy of homolysis (kcal/mol) |
| --- | --- | --- |
| C-P | C[P]C + [CH]1C=COC1 | 55.3 |
| C-P | [CH3] + C[P]C1C=COC1 | 74.4 |
| C-H | CP(C)[C]1C=COC1 + [H] | 79.7 |
| C-H | CP(C)C1[CH]OC=C1 + [H] | 91.9 |
| C-H | [CH2]P(C)C1C=COC1 + [H] | 96.9 |
| C-H | CP(C)C1C=[C]OC1 + [H] | 115.8 |
| C-H | CP(C)C1[C]=COC1 + [H] | 118.1 |

**CC(=N)N**

| bond | radicals formed | enthalpy of homolysis (kcal/mol) |
| --- | --- | --- |
| C-C | [CH3] + N=[C]N | 90.7 |
| C-H | [CH2]C(=N)N + [H] | 95.6 |
| N-H | CC(=[N])N + [H] | 96.2 |
| C-N | C[C]=N + [NH2] | 96.5 |
| N-H | CC([NH])=N + [H] | 101.0 |

**CCOC(=O)C(O)CN**

| bond | radicals formed | enthalpy of homolysis (kcal/mol) |
| --- | --- | --- |
| C-C | CCOC(=O)[CH]O + [CH2]N | 70.6 |
| C-H | CCOC(=O)[C](O)CN + [H] | 84.9 |
| C-N | [CH2]C(O)C(=O)OCC + [NH2] | 88.5 |
| C-C | CCO[C]=O + NC[CH]O | 88.6 |
| C-O | [CH2]C + NCC(O)C([O])=O | 90.5 |
| C-C | [CH3] + [CH2]OC(=O)C(O)CN | 91.1 |
| C-O | CCOC(=O)[CH]CN + [OH] | 93.2 |
| C-H | CCOC(=O)C(O)[CH]N + [H] | 93.2 |
| C-H | C[CH]OC(=O)C(O)CN + [H] | 98.9 |
| N-H | CCOC(=O)C(O)C[NH] + [H] | 101.8 |
| C-O | CC[O] + NCC(O)[C]=O | 102.0 |
| C-H | [CH2]COC(=O)C(O)CN + [H] | 103.9 |
| O-H | CCOC(=O)C([O])CN + [H] | 109.9 |

**CC(=O)NCOC(=O)C(N)C(C)(C)C**

| bond | radicals formed | enthalpy of homolysis (kcal/mol) |
| --- | --- | --- |
| C-C | CC(=O)NCOC(=O)[CH]N + C[C](C)C | 66.5 |
| C-N | CC(=O)NCOC(=O)[CH]C(C)(C)C + [NH2] | 83.1 |
| C-H | CC(=O)NCOC(=O)[C](N)C(C)(C)C + [H] | 83.3 |
| C-C | CC(=O)NCO[C]=O + CC(C)(C)[CH]N | 86.9 |
| C-C | C[C](C)C(N)C(=O)OCNC(C)=O + [CH3] | 87.7 |
| C-C | [CH3] + CC(C)(C)C(N)C(=O)OCN[C]=O | 89.2 |
| C-H | [CH2]C(=O)NCOC(=O)C(N)C(C)(C)C + [H] | 97.9 |
| C-N | C[C]=O + CC(C)(C)C(N)C(=O)OC[NH] | 98.5 |
| C-N | CC([NH])=O + [CH2]OC(=O)C(N)C(C)(C)C | 98.9 |
| C-O | CC(=O)NC[O] + CC(C)(C)C(N)[C]=O | 100.0 |
| C-H | CC(=O)N[CH]OC(=O)C(N)C(C)(C)C + [H] | 100.3 |
| N-H | CC(=O)NCOC(=O)C([NH])C(C)(C)C + [H] | 101.1 |
| C-H | [CH2]C(C)(C)C(N)C(=O)OCNC(C)=O + [H] | 102.3 |
| N-H | CC(=O)[N]COC(=O)C(N)C(C)(C)C + [H] | 110.1 |

**O=C1CC(c2ccccc2)CN1C1CC1**

| bond | radicals formed | enthalpy of homolysis (kcal/mol) |
| --- | --- | --- |
| C-H | O=C1C[C](c2ccccc2)CN1C1CC1 + [H] | 84.8 |
| C-H | O=C1CC(c2ccccc2)[CH]N1C1CC1 + [H] | 92.7 |
| C-H | O=C1[CH]C(c2ccccc2)CN1C1CC1 + [H] | 95.3 |
| C-C | O=C1C[CH]CN1C1CC1 + [c]1ccccc1 | 100.8 |
| C-H | O=C1CC(c2ccccc2)CN1[C]1CC1 + [H] | 101.3 |
| C-N | O=C1CC(c2ccccc2)C[N]1 + [CH]1CC1 | 102.8 |
| C-H | O=C1CC(c2ccccc2)CN1C1[CH]C1 + [H] | 109.4 |
| C-H | O=C1CC(c2[c]cccc2)CN1C1CC1 + [H] | 111.9 |
| C-H | O=C1CC(c2c[c]ccc2)CN1C1CC1 + [H] | 112.6 |
| C-H | O=C1CC(c2cc[c]cc2)CN1C1CC1 + [H] | 113.0 |

**[N-]=[N+]=NC=CF**

| bond | radicals formed | enthalpy of homolysis (kcal/mol) |
| --- | --- | --- |
| C-N | [N]=[N+]=[N-] + [CH]=CF | 86.3 |
| C-H | [N-]=[N+]=N[C]=CF + [H] | 109.8 |
| C-H | [N-]=[N+]=NC=[C]F + [H] | 115.0 |
| C-F | [CH]=CN=[N+]=[N-] + [F] | 122.2 |

**C#CCCC([SiH3])=S**

| bond | radicals formed | enthalpy of homolysis (kcal/mol) |
| --- | --- | --- |
| C-C | C#C[CH2] + [CH2]C([SiH3])=S | 57.8 |
| C-Si | C#CCC[C]=S + [SiH3] | 76.6 |
| C-C | C#CC[CH2] + [SiH3][C]=S | 77.2 |
| C-H | C#CC[CH]C([SiH3])=S + [H] | 78.3 |
| Si-H | C#CCCC([SiH2])=S + [H] | 86.0 |
| C-H | C#C[CH]CC([SiH3])=S + [H] | 88.7 |
| C-C | [C]#C + [CH2]CC([SiH3])=S | 124.5 |
| C-H | [C]#CCCC([SiH3])=S + [H] | 133.5 |

**FC1CCC(c2ccccc2)C1**

| bond | radicals formed | enthalpy of homolysis (kcal/mol) |
| --- | --- | --- |
| C-H | FC1CC[C](c2ccccc2)C1 + [H] | 83.9 |
| C-H | FC1C[CH]C(c2ccccc2)C1 + [H] | 97.1 |
| C-H | FC1[CH]C(c2ccccc2)CC1 + [H] | 97.5 |
| C-H | FC1[CH]CC(c2ccccc2)C1 + [H] | 97.8 |
| C-H | F[C]1CCC(c2ccccc2)C1 + [H] | 98.8 |
| C-C | FC1C[CH]CC1 + [c]1ccccc1 | 99.7 |
| C-H | FC1CCC(c2c[c]ccc2)C1 + [H] | 112.5 |
| C-H | FC1CCC(c2[c]cccc2)C1 + [H] | 112.5 |
| C-H | FC1CCC(c2cc[c]cc2)C1 + [H] | 112.9 |
| C-F | [F] + [CH]1CCC(c2ccccc2)C1 | 113.0 |